Conformers of C=C[C@@H](S/C=C\C)c1ccc(C(F)(F)F)cc1, computed (gas phase, atoms numbered as in the SMILES, hydrogens last, ±0.004 eV)

conformer: shape | energy above the lowest (eV)
- 1: C1-C2-C3-S4 -125°; C2-C3-S4-C5 -174°; C3-S4-C5-C6 150°; C2-C3-C8-C9 106°; C10-C11-C12-F13 96° | 0.000
- 2: C1-C2-C3-S4 117°; C2-C3-S4-C5 -63°; C3-S4-C5-C6 -178°; C2-C3-C8-C9 -61°; C10-C11-C12-F13 90° | 0.009
- 3: C1-C2-C3-S4 113°; C2-C3-S4-C5 176°; C3-S4-C5-C6 147°; C2-C3-C8-C9 112°; C10-C11-C12-F13 94° | 0.009
- 4: C1-C2-C3-S4 -126°; C2-C3-S4-C5 -169°; C3-S4-C5-C6 176°; C2-C3-C8-C9 -73°; C10-C11-C12-F13 31° | 0.013
- 5: C1-C2-C3-S4 0°; C2-C3-S4-C5 73°; C3-S4-C5-C6 163°; C2-C3-C8-C9 -23°; C10-C11-C12-F13 86° | 0.037